Computed conformers (gas phase, atoms numbered as in the SMILES, hydrogens last, ±0.004 eV)

CC(C)(C)N1CCN(O)CC1

| conformer | shape | ΔE (eV) |
| --- | --- | --- |
| 1 | C1-C2-N5-C6 62°; C7-N8-O9-H25 -122°; C2 on N5 equatorial; O9 on N8 equatorial | 0.000 |
| 2 | C1-C2-N5-C6 63°; C7-N8-O9-H25 122°; C2 on N5 equatorial; O9 on N8 axial | 0.057 |
| 3 | C1-C2-N5-C6 -58°; C7-N8-O9-H25 60°; C2 on N5 equatorial; O9 on N8 equatorial | 0.082 |

OCC[C@H](CO)C1CC1

| conformer | shape | ΔE (eV) |
| --- | --- | --- |
| 1 | H10-O1-C2-C3 68°; O1-C2-C3-C4 -74°; C2-C3-C4-C5 65°; C3-C4-C5-O6 -75°; C4-C5-O6-H18 -66°; hydrogen bond O1-H···O6 1.87 Å | 0.000 |
| 2 | H10-O1-C2-C3 -173°; O1-C2-C3-C4 -52°; C2-C3-C4-C5 -51°; C3-C4-C5-O6 76°; C4-C5-O6-H18 -8°; hydrogen bond O6-H···O1 1.97 Å | 0.050 |
| 3 | H10-O1-C2-C3 -28°; O1-C2-C3-C4 84°; C2-C3-C4-C5 -46°; C3-C4-C5-O6 -53°; C4-C5-O6-H18 -62°; hydrogen bond O1-H···O6 1.96 Å | 0.055 |
| 4 | H10-O1-C2-C3 176°; O1-C2-C3-C4 59°; C2-C3-C4-C5 -173°; C3-C4-C5-O6 59°; C4-C5-O6-H18 62° | 0.065 |
| 5 | H10-O1-C2-C3 -73°; O1-C2-C3-C4 78°; C2-C3-C4-C5 -59°; C3-C4-C5-O6 71°; C4-C5-O6-H18 62°; hydrogen bond O1-H···O6 1.86 Å | 0.085 |